# Computed enthalpies of isomers of C13H22O (isolated molecules, 298.15 K, from a machine-learned potential, ±1 kJ/mol)

isomer: enthalpy above the lowest of these (kJ/mol)
C1CC[C@H]2CC[C@H]3CCO[C@H]3[C@H]2CC1: 12
C1CC[C@H]2CC[C@H]3CCO[C@@H]3[C@H]2CC1: 7
C1CC[C@H]2CC[C@@H]3CCO[C@H]3[C@H]2CC1: 3
C1CC[C@H]2CC[C@H]3CCO[C@H]3[C@@H]2CC1: 0